Effects of one substituent (calculated, isolated molecules, 298.15 K, machine-learned potential, ±0.02 eV)

Bond dissociation enthalpy:

substituent    molecule                 product                           bond dissociation enthalpy (eV)
fluoromethyl   CC(=O)CC(O)CF            CC(=O)[CH]C(O)CF + [H]            4.081
hydroxymethyl  CC(=O)CC(O)CO            CC(=O)[CH]C(O)CO + [H]            4.087
amino          CC(=O)CC(N)O             CC(=O)[CH]C(N)O + [H]             4.110
acetoxy        CC(=O)CC(O)OC(C)=O       CC(=O)[CH]C(O)OC(C)=O + [H]       4.162
nitro          CC(=O)CC(O)[N+](=O)[O-]  CC(=O)[CH]C(O)[N+](=O)[O-] + [H]  4.181

Hydrogenation of the C=C bond with [H][H]:

substituent  molecule               product               reaction enthalpy (eV)
chloro       CC(=O)C1=CCCC1Cl       CC(=O)C1CCCC1Cl       -1.065
acetamido    CC(=O)NC1CCC=C1C(C)=O  CC(=O)NC1CCCC1C(C)=O  -1.057
bromo        CC(=O)C1=CCCC1Br       CC(=O)C1CCCC1Br       -1.034
H            CC(=O)C1=CCCC1         CC(=O)C1CCCC1         -1.017
carbamoyl    CC(=O)C1=CCCC1C(N)=O   CC(=O)C1CCCC1C(N)=O   -1.010